**Computed isomers (isolated molecules, 298.15 K)**

C13H17N5O4S (±0.3 kcal/mol):

| isomer | ΔH relative to the lowest isomer listed (kcal/mol) |
| --- | --- |
| C#C[C@H]1CCCN(C(=O)Oc2[nH]cc(NN)c2S)[C@@H]([N+](=O)[O-])C1 | 0.0 |
| C#C[C@H]1CCCN(C(=O)Oc2[nH]cc(NN)c2S)[C@H]([N+](=O)[O-])C1 | 2.2 |

C7H10F3NO (±0.2 kcal/mol):

| isomer | ΔH relative to the lowest isomer listed (kcal/mol) |
| --- | --- |
| CN(C)/C=C\C(=O)CC(F)(F)F | 4.6 |
| CN(C)/C=C/C(=O)CC(F)(F)F | 0.0 |

C12H9N5O3 (±0.9 kcal/mol):

| isomer | ΔH relative to the lowest isomer listed (kcal/mol) |
| --- | --- |
| O/N=C/[C@]1(NO)c2oncc2[C@@H]1C#Cc1ccnnc1 | 210.8 |
| NC(=O)C(=O)c1ccc(NC(=O)c2cnncn2)cc1 | 0.0 |
| N#Cc1cc(C=O)cc([C@](N)(O)c2nc[nH]n2)c1C=O | 15.6 |
| C#Cc1c(CNc2cnno2)cncc1C(=O)C(N)=O | 72.2 |